Conformers, calculated (isolated molecules, atoms numbered as in the SMILES, hydrogens last, ±0.004 eV):

CO[C@@H]1O[C@H]1/C=C/[C@@H]1CSC[C@@H]1OC:

conformer: shape | ΔE (eV)
1: C1-O2-C3-O4 -79°; O4-C5-C6-C7 3°; C6-C7-C8-C9 -116°; C11-C12-O13-C14 79° | 0.000
2: C1-O2-C3-O4 -78°; O4-C5-C6-C7 -140°; C6-C7-C8-C9 -12°; C11-C12-O13-C14 76° | 0.047
3: C1-O2-C3-O4 -78°; O4-C5-C6-C7 1°; C6-C7-C8-C9 -122°; C11-C12-O13-C14 172° | 0.057
4: C1-O2-C3-O4 -78°; O4-C5-C6-C7 103°; C6-C7-C8-C9 -120°; C11-C12-O13-C14 77° | 0.067
5: C1-O2-C3-O4 -78°; O4-C5-C6-C7 -138°; C6-C7-C8-C9 134°; C11-C12-O13-C14 176° | 0.105

CO[C@@H]1O[C@H]1/C=C/[C@H]1CSC[C@@H]1OC:

1: C1-O2-C3-O4 -79°; O4-C5-C6-C7 -1°; C6-C7-C8-C9 116°; C11-C12-O13-C14 70° | 0.000
2: C1-O2-C3-O4 -78°; O4-C5-C6-C7 -140°; C6-C7-C8-C9 119°; C11-C12-O13-C14 70° | 0.006
3: C1-O2-C3-O4 -78°; O4-C5-C6-C7 -2°; C6-C7-C8-C9 130°; C11-C12-O13-C14 165° | 0.023
4: C1-O2-C3-O4 -79°; O4-C5-C6-C7 -2°; C6-C7-C8-C9 116°; C11-C12-O13-C14 148° | 0.032
5: C1-O2-C3-O4 -79°; O4-C5-C6-C7 2°; C6-C7-C8-C9 -134°; C11-C12-O13-C14 78° | 0.044

CO[C@@H](C[C@@H]1CN[C@@H](Cl)S1)[C@H](O)C=O:

1: C1-O2-C3-C4 67°; O2-C3-C4-C5 -108°; C3-C4-C5-C6 -77°; O2-C3-C11-O12 178°; C3-C11-O12-H27 -125°; hydrogen bond O12-H···O14 2.01 Å | 0.000
2: C1-O2-C3-C4 157°; O2-C3-C4-C5 57°; C3-C4-C5-C6 -163°; O2-C3-C11-O12 93°; C3-C11-O12-H27 -129°; hydrogen bond O12-H···O14 2.02 Å | 0.059
3: C1-O2-C3-C4 128°; O2-C3-C4-C5 -68°; C3-C4-C5-C6 -76°; O2-C3-C11-O12 179°; C3-C11-O12-H27 -124°; hydrogen bond O12-H···O14 2.02 Å | 0.062
4: C1-O2-C3-C4 -66°; O2-C3-C4-C5 -66°; C3-C4-C5-C6 61°; O2-C3-C11-O12 175°; C3-C11-O12-H27 -121°; hydrogen bond N7-H···O2 2.10 Å; hydrogen bond O12-H···O14 2.01 Å | 0.100
5: C1-O2-C3-C4 164°; O2-C3-C4-C5 -54°; C3-C4-C5-C6 -60°; O2-C3-C11-O12 85°; C3-C11-O12-H27 -130°; hydrogen bond O12-H···O14 2.04 Å | 0.114

CO[C@@H](C[C@@H]1CN[C@H](Cl)S1)[C@@H](O)C=O:

1: C1-O2-C3-C4 148°; O2-C3-C4-C5 179°; C3-C4-C5-C6 175°; O2-C3-C11-O12 163°; C3-C11-O12-H27 130°; hydrogen bond O12-H···O14 2.07 Å | 0.000
2: C1-O2-C3-C4 82°; O2-C3-C4-C5 63°; C3-C4-C5-C6 -69°; O2-C3-C11-O12 -45°; C3-C11-O12-H27 44°; hydrogen bond O12-H···O2 2.11 Å | 0.025
3: C1-O2-C3-C4 82°; O2-C3-C4-C5 -150°; C3-C4-C5-C6 -178°; O2-C3-C11-O12 -178°; C3-C11-O12-H27 128°; hydrogen bond O12-H···O14 2.01 Å | 0.035
4: C1-O2-C3-C4 82°; O2-C3-C4-C5 -149°; C3-C4-C5-C6 180°; O2-C3-C11-O12 -178°; C3-C11-O12-H27 129°; hydrogen bond O12-H···O14 2.01 Å | 0.037
5: C1-O2-C3-C4 144°; O2-C3-C4-C5 -72°; C3-C4-C5-C6 -174°; O2-C3-C11-O12 170°; C3-C11-O12-H27 128°; hydrogen bond O12-H···O14 2.04 Å | 0.044

CO[C@@H](C[C@@H]1CN[C@H](Cl)S1)[C@H](O)C=O:

1: C1-O2-C3-C4 83°; O2-C3-C4-C5 -155°; C3-C4-C5-C6 179°; O2-C3-C11-O12 -172°; C3-C11-O12-H27 -126°; hydrogen bond O12-H···O14 2.01 Å | 0.000
2: C1-O2-C3-C4 83°; O2-C3-C4-C5 -156°; C3-C4-C5-C6 179°; O2-C3-C11-O12 -173°; C3-C11-O12-H27 -125°; hydrogen bond O12-H···O14 2.01 Å | 0.001
3: C1-O2-C3-C4 177°; O2-C3-C4-C5 -54°; C3-C4-C5-C6 -61°; O2-C3-C11-O12 -58°; C3-C11-O12-H27 -127°; hydrogen bond O12-H···O14 2.05 Å | 0.015
4: C1-O2-C3-C4 123°; O2-C3-C4-C5 -63°; C3-C4-C5-C6 -168°; O2-C3-C11-O12 -179°; C3-C11-O12-H27 -125°; hydrogen bond O12-H···O14 2.02 Å | 0.043
5: C1-O2-C3-C4 133°; O2-C3-C4-C5 -71°; C3-C4-C5-C6 67°; O2-C3-C11-O12 178°; C3-C11-O12-H27 -122°; hydrogen bond O12-H···O14 2.02 Å | 0.053

CC(C)CNC(=O)CC=[N+]=[N-]:

1: C1-C2-C4-N5 -176°; C2-C4-N5-C6 78°; C4-N5-C6-O7 8°; N5-C6-C8-C9 84°; C6-C8-C9-N10 -90° | 0.000
2: C1-C2-C4-N5 62°; C2-C4-N5-C6 -99°; C4-N5-C6-O7 -7°; N5-C6-C8-C9 -89°; C6-C8-C9-N10 85° | 0.006
3: C1-C2-C4-N5 -60°; C2-C4-N5-C6 101°; C4-N5-C6-O7 7°; N5-C6-C8-C9 89°; C6-C8-C9-N10 -87° | 0.008
4: C1-C2-C4-N5 63°; C2-C4-N5-C6 83°; C4-N5-C6-O7 2°; N5-C6-C8-C9 138°; C6-C8-C9-N10 -135° | 0.019
5: C1-C2-C4-N5 176°; C2-C4-N5-C6 102°; C4-N5-C6-O7 0°; N5-C6-C8-C9 -113°; C6-C8-C9-N10 108° | 0.029